Bond dissociation enthalpy by substituent, computed (isolated molecules, 298.15 K, ±2 kJ/mol):

{"substituent": "bromo", "molecule": "CC(=O)N1CCC(Br)CC1=O", "product": "CC(=O)N1C[CH]C(Br)CC1=O + [H]", "bond_dissociation_enthalpy_kj_per_mol": 404}
{"substituent": "tert-butyl", "molecule": "CC(=O)N1CCC(C(C)(C)C)CC1=O", "product": "CC(=O)N1C[CH]C(C(C)(C)C)CC1=O + [H]", "bond_dissociation_enthalpy_kj_per_mol": 410}
{"substituent": "acetyl", "molecule": "CC(=O)C1CCN(C(C)=O)C(=O)C1", "product": "CC(=O)C1[CH]CN(C(C)=O)C(=O)C1 + [H]", "bond_dissociation_enthalpy_kj_per_mol": 411}
{"substituent": "methylthio", "molecule": "CSC1CCN(C(C)=O)C(=O)C1", "product": "CSC1[CH]CN(C(C)=O)C(=O)C1 + [H]", "bond_dissociation_enthalpy_kj_per_mol": 412}
{"substituent": "methylsulfonyl", "molecule": "CC(=O)N1CCC(S(C)(=O)=O)CC1=O", "product": "CC(=O)N1C[CH]C(S(C)(=O)=O)CC1=O + [H]", "bond_dissociation_enthalpy_kj_per_mol": 412}
{"substituent": "isopropyl", "molecule": "CC(=O)N1CCC(C(C)C)CC1=O", "product": "CC(=O)N1C[CH]C(C(C)C)CC1=O + [H]", "bond_dissociation_enthalpy_kj_per_mol": 412}
{"substituent": "H", "molecule": "CC(=O)N1CCCCC1=O", "product": "CC(=O)N1C[CH]CCC1=O + [H]", "bond_dissociation_enthalpy_kj_per_mol": 412}
{"substituent": "phenyl", "molecule": "CC(=O)N1CCC(c2ccccc2)CC1=O", "product": "CC(=O)N1C[CH]C(c2ccccc2)CC1=O + [H]", "bond_dissociation_enthalpy_kj_per_mol": 412}
{"substituent": "formyl", "molecule": "CC(=O)N1CCC(C=O)CC1=O", "product": "CC(=O)N1C[CH]C(C=O)CC1=O + [H]", "bond_dissociation_enthalpy_kj_per_mol": 413}
{"substituent": "chloro", "molecule": "CC(=O)N1CCC(Cl)CC1=O", "product": "CC(=O)N1C[CH]C(Cl)CC1=O + [H]", "bond_dissociation_enthalpy_kj_per_mol": 413}
{"substituent": "hydroxymethyl", "molecule": "CC(=O)N1CCC(CO)CC1=O", "product": "CC(=O)N1C[CH]C(CO)CC1=O + [H]", "bond_dissociation_enthalpy_kj_per_mol": 413}
{"substituent": "mercapto", "molecule": "CC(=O)N1CCC(S)CC1=O", "product": "CC(=O)N1C[CH]C(S)CC1=O + [H]", "bond_dissociation_enthalpy_kj_per_mol": 413}
{"substituent": "aminomethyl", "molecule": "CC(=O)N1CCC(CN)CC1=O", "product": "CC(=O)N1C[CH]C(CN)CC1=O + [H]", "bond_dissociation_enthalpy_kj_per_mol": 414}
{"substituent": "carbamoyl", "molecule": "CC(=O)N1CCC(C(N)=O)CC1=O", "product": "CC(=O)N1C[CH]C(C(N)=O)CC1=O + [H]", "bond_dissociation_enthalpy_kj_per_mol": 414}
{"substituent": "cyclopropyl", "molecule": "CC(=O)N1CCC(C2CC2)CC1=O", "product": "CC(=O)N1C[CH]C(C2CC2)CC1=O + [H]", "bond_dissociation_enthalpy_kj_per_mol": 414}
{"substituent": "ethyl", "molecule": "CCC1CCN(C(C)=O)C(=O)C1", "product": "CCC1[CH]CN(C(C)=O)C(=O)C1 + [H]", "bond_dissociation_enthalpy_kj_per_mol": 414}
{"substituent": "acetamido", "molecule": "CC(=O)NC1CCN(C(C)=O)C(=O)C1", "product": "CC(=O)NC1[CH]CN(C(C)=O)C(=O)C1 + [H]", "bond_dissociation_enthalpy_kj_per_mol": 414}
{"substituent": "carboxy", "molecule": "CC(=O)N1CCC(C(=O)O)CC1=O", "product": "CC(=O)N1C[CH]C(C(=O)O)CC1=O + [H]", "bond_dissociation_enthalpy_kj_per_mol": 414}
{"substituent": "methoxycarbonyl", "molecule": "COC(=O)C1CCN(C(C)=O)C(=O)C1", "product": "COC(=O)C1[CH]CN(C(C)=O)C(=O)C1 + [H]", "bond_dissociation_enthalpy_kj_per_mol": 414}
{"substituent": "vinyl", "molecule": "C=CC1CCN(C(C)=O)C(=O)C1", "product": "C=CC1[CH]CN(C(C)=O)C(=O)C1 + [H]", "bond_dissociation_enthalpy_kj_per_mol": 414}
{"substituent": "benzyl", "molecule": "CC(=O)N1CCC(Cc2ccccc2)CC1=O", "product": "CC(=O)N1C[CH]C(Cc2ccccc2)CC1=O + [H]", "bond_dissociation_enthalpy_kj_per_mol": 414}
{"substituent": "dimethylamino", "molecule": "CC(=O)N1CCC(N(C)C)CC1=O", "product": "CC(=O)N1C[CH]C(N(C)C)CC1=O + [H]", "bond_dissociation_enthalpy_kj_per_mol": 414}
{"substituent": "methyl", "molecule": "CC(=O)N1CCC(C)CC1=O", "product": "CC(=O)N1C[CH]C(C)CC1=O + [H]", "bond_dissociation_enthalpy_kj_per_mol": 415}
{"substituent": "trifluoromethyl", "molecule": "CC(=O)N1CCC(C(F)(F)F)CC1=O", "product": "CC(=O)N1C[CH]C(C(F)(F)F)CC1=O + [H]", "bond_dissociation_enthalpy_kj_per_mol": 416}
{"substituent": "acetoxy", "molecule": "CC(=O)OC1CCN(C(C)=O)C(=O)C1", "product": "CC(=O)OC1[CH]CN(C(C)=O)C(=O)C1 + [H]", "bond_dissociation_enthalpy_kj_per_mol": 416}
{"substituent": "hydroxy", "molecule": "CC(=O)N1CCC(O)CC1=O", "product": "CC(=O)N1C[CH]C(O)CC1=O + [H]", "bond_dissociation_enthalpy_kj_per_mol": 418}
{"substituent": "cyano", "molecule": "CC(=O)N1CCC(C#N)CC1=O", "product": "CC(=O)N1C[CH]C(C#N)CC1=O + [H]", "bond_dissociation_enthalpy_kj_per_mol": 419}
{"substituent": "methoxy", "molecule": "COC1CCN(C(C)=O)C(=O)C1", "product": "COC1[CH]CN(C(C)=O)C(=O)C1 + [H]", "bond_dissociation_enthalpy_kj_per_mol": 419}
{"substituent": "fluoro", "molecule": "CC(=O)N1CCC(F)CC1=O", "product": "CC(=O)N1C[CH]C(F)CC1=O + [H]", "bond_dissociation_enthalpy_kj_per_mol": 419}
{"substituent": "nitro", "molecule": "CC(=O)N1CCC([N+](=O)[O-])CC1=O", "product": "CC(=O)N1C[CH]C([N+](=O)[O-])CC1=O + [H]", "bond_dissociation_enthalpy_kj_per_mol": 419}
{"substituent": "ethynyl", "molecule": "C#CC1CCN(C(C)=O)C(=O)C1", "product": "C#CC1[CH]CN(C(C)=O)C(=O)C1 + [H]", "bond_dissociation_enthalpy_kj_per_mol": 420}
{"substituent": "amino", "molecule": "CC(=O)N1CCC(N)CC1=O", "product": "CC(=O)N1C[CH]C(N)CC1=O + [H]", "bond_dissociation_enthalpy_kj_per_mol": 420}